Computed bonds broken and formed (isolated molecules, 298.15 K, bond dissociation enthalpies in kJ/mol, ±2 kJ/mol)

C=Cc1nc(CO)cs1 + Cl (hydrogen chloride) → C=Cc1nc(CCl)cs1 + O (water): ΔH -18.2 kJ/mol
  broken: C-O in C=Cc1nc(CO)cs1 344.5, Cl-H in Cl (hydrogen chloride) 431.1
  formed: C-Cl in C=Cc1nc(CCl)cs1 297.4, O-H in O (water) 496.4

C=Cc1nc(N(C)C)cs1 + Cl (hydrogen chloride) → C=Cc1nc(N(C)CCl)cs1 + [H][H] (hydrogen): ΔH 44.7 kJ/mol
  broken: C-H in C=Cc1nc(N(C)C)cs1 384.4, Cl-H in Cl (hydrogen chloride) 431.1
  formed: C-Cl in C=Cc1nc(N(C)CCl)cs1 335.4, H-H in [H][H] (hydrogen) 435.4

C=Cc1nc(O)cs1 + S (hydrogen sulfide) → C=Cc1nc(S)cs1 + O (water): ΔH -7.2 kJ/mol
  broken: C-O in C=Cc1nc(O)cs1 483.4, S-H in S (hydrogen sulfide) 380.5
  formed: C-S in C=Cc1nc(S)cs1 374.7, O-H in O (water) 496.4